Conformers (computed, isolated molecules, atoms numbered as in the SMILES, hydrogens last, ±0.1 kcal/mol):

CC(C)Oc1cnc(O)c(Cl)c1

conformer,shape,ΔE (kcal/mol)
1,C1-C2-O4-C5 -160°; C2-O4-C5-C6 0°; N7-C8-O9-H21 0°,0.00
2,C1-C2-O4-C5 76°; C2-O4-C5-C6 -176°; N7-C8-O9-H21 0°,0.20
3,C1-C2-O4-C5 -71°; C2-O4-C5-C6 113°; N7-C8-O9-H21 0°,0.85
4,C1-C2-O4-C5 -78°; C2-O4-C5-C6 -1°; N7-C8-O9-H21 -180°,1.70
5,C1-C2-O4-C5 -63°; C2-O4-C5-C6 -92°; N7-C8-O9-H21 0°,2.54

CC(C)Oc1conc1C#N

conformer,shape,ΔE (kcal/mol)
1,C1-C2-O4-C5 -77°; C2-O4-C5-C6 -2°,0.00
2,C1-C2-O4-C5 -167°; C2-O4-C5-C6 -119°,0.65
3,C1-C2-O4-C5 -58°; C2-O4-C5-C6 -88°,2.06
4,C1-C2-O4-C5 -64°; C2-O4-C5-C6 0°,2.77

CC(C)Oc1nc(SCN)cnc1/C=N/O

conformer,shape,ΔE (kcal/mol)
1,C1-C2-O4-C5 -160°; C2-O4-C5-N6 3°; N6-C7-S8-C9 2°; C7-S8-C9-N10 70°; S8-C9-N10-H26 58°,0.00
2,C1-C2-O4-C5 -78°; C2-O4-C5-N6 -5°; N6-C7-S8-C9 -3°; C7-S8-C9-N10 -70°; S8-C9-N10-H26 61°,0.65
3,C1-C2-O4-C5 -158°; C2-O4-C5-N6 1°; N6-C7-S8-C9 -2°; C7-S8-C9-N10 -180°; S8-C9-N10-H26 60°,3.26
4,C1-C2-O4-C5 -77°; C2-O4-C5-N6 -6°; N6-C7-S8-C9 0°; C7-S8-C9-N10 -76°; S8-C9-N10-H26 -167°,4.04